Conformers of O=C(O)N[C@@]12CCCC[C@@H]1NC[C@H]2S[C@H](S)C(F)(F)F (computed, gas phase, atoms numbered as in the SMILES, hydrogens last, ±0.4 kJ/mol)

conformer,shape,energy above the lowest (kJ/mol)
1,O1-C2-O3-H21 1°; O1-C2-N4-C5 -2°; C2-N4-C5-C6 71°; C12-C13-S14-C15 -80°; C13-S14-C15-S16 -62°; N4 on C5 axial; C13 on C5 equatorial; N11 on C10 axial,0.0
2,O1-C2-O3-H21 0°; O1-C2-N4-C5 10°; C2-N4-C5-C6 -67°; C12-C13-S14-C15 -65°; C13-S14-C15-S16 -64°; N4 on C5 equatorial; C13 on C5 axial; N11 on C10 equatorial,10.3
3,O1-C2-O3-H21 -2°; O1-C2-N4-C5 175°; C2-N4-C5-C6 67°; C12-C13-S14-C15 -69°; C13-S14-C15-S16 -68°; N4 on C5 axial; C13 on C5 equatorial; N11 on C10 axial,14.3
4,O1-C2-O3-H21 0°; O1-C2-N4-C5 8°; C2-N4-C5-C6 -67°; C12-C13-S14-C15 -70°; C13-S14-C15-S16 73°; N4 on C5 equatorial; C13 on C5 axial; N11 on C10 equatorial,14.7